# Electron affinities of radicals, computed (gas phase, 298.15 K, ±0.5 kcal/mol)

radical,anion,electron affinity (kcal/mol)
CN(C)CC([NH])CC(C)(C)C,CN(C)CC([NH-])CC(C)(C)C,24.3
CCCC([NH])CSC,CCCC([NH-])CSC,25.2
CCCC(N)C[S],CCCC(N)C[S-],51.4